Bond lengths and angles (calculated, gas phase, atoms numbered as in the SMILES, hydrogens last)

O/N=C\c1sncc1N(O)C(F)F

bond: length (Å)
- O1-N2: 1.394
- N2=C3: 1.282
- C3-C4: 1.449
- C4:S5: 1.712
- S5:N6: 1.641
- N6:C7: 1.317
- C7:C8: 1.414
- C8-N9: 1.426
- N9-O10: 1.430
- N9-C11: 1.432
- C11-F12: 1.354
- C11-F13: 1.344
- C8:C4: 1.381

angle: value (degrees)
- O1-N2-C3: 110.8
- N2-C3-C4: 127.8
- C3-C4-S5: 127.9
- C3-C4-C8: 124.7
- S5-C4-C8: 107.5
- C4-S5-N6: 95.6
- S5-N6-C7: 110.2
- N6-C7-C8: 115.3
- C7-C8-N9: 125.9
- C7-C8-C4: 111.5
- N9-C8-C4: 122.6
- C8-N9-O10: 109.4
- C8-N9-C11: 114.2
- O10-N9-C11: 105.2

O/N=C/c1sncc1NCc1cc(C(F)(F)F)c2ccccc2c1

bond: length (Å)
- O1-N2: 1.399
- N2=C3: 1.285
- C3-C4: 1.439
- C4:S5: 1.715
- S5:N6: 1.636
- N6:C7: 1.319
- C7:C8: 1.425
- C8-N9: 1.370
- N9-C10: 1.442
- C10-C11: 1.513
- C11:C12: 1.415
- C12:C13: 1.369
- C13-C14: 1.503
- C14-F15: 1.342
- C14-F16: 1.336
- C14-F17: 1.341
- C13:C18: 1.427
- C18:C19: 1.418
- C19:C20: 1.372
- C20:C21: 1.410
- C21:C22: 1.370
- C22:C23: 1.416
- C23:C24: 1.418
- C8:C4: 1.388
- C24:C11: 1.367
- C23:C18: 1.419

angle: value (degrees)
- O1-N2-C3: 110.1
- N2-C3-C4: 120.1
- C3-C4-S5: 123.3
- C3-C4-C8: 128.3
- S5-C4-C8: 108.4
- C4-S5-N6: 95.6
- S5-N6-C7: 109.9
- N6-C7-C8: 116.5
- C7-C8-N9: 125.5
- C7-C8-C4: 109.6
- N9-C8-C4: 124.9
- C8-N9-C10: 120.8
- N9-C10-C11: 114.0
- C10-C11-C12: 118.4